## Calculated bond lengths and angles (gas phase, atoms numbered as in the SMILES, hydrogens last)

### CS[C@@H]1CC[C@@H]2SC[C@H]3C[C@@H](C)CCC[C@@H]3[C@H]2N1

| bond | length (Å) |
| --- | --- |
| C1-S2 | 1.799 |
| S2-C3 | 1.848 |
| C3-C4 | 1.521 |
| C4-C5 | 1.524 |
| C5-C6 | 1.526 |
| C6-S7 | 1.804 |
| S7-C8 | 1.802 |
| C8-C9 | 1.524 |
| C9-C10 | 1.536 |
| C10-C11 | 1.532 |
| C11-C12 | 1.524 |
| C11-C13 | 1.528 |
| C13-C14 | 1.528 |
| C14-C15 | 1.533 |
| C15-C16 | 1.535 |
| C16-C17 | 1.538 |
| C17-N18 | 1.463 |
| N18-C3 | 1.443 |
| C17-C6 | 1.532 |
| C16-C9 | 1.539 |
| C1-H19 | 1.090 |
| C1-H20 | 1.087 |
| C1-H21 | 1.090 |
| C3-H22 | 1.090 |
| C4-H23 | 1.090 |
| C4-H24 | 1.092 |
| C5-H25 | 1.092 |
| C5-H26 | 1.091 |
| C6-H27 | 1.094 |
| C8-H28 | 1.090 |
| C8-H29 | 1.093 |
| C9-H30 | 1.095 |
| C10-H31 | 1.094 |
| C10-H32 | 1.095 |
| C11-H33 | 1.096 |
| C12-H34 | 1.090 |
| C12-H35 | 1.092 |
| C12-H36 | 1.090 |
| C13-H37 | 1.093 |
| C13-H38 | 1.096 |
| C14-H39 | 1.094 |
| C14-H40 | 1.092 |
| C15-H41 | 1.090 |
| C15-H42 | 1.092 |
| C16-H43 | 1.097 |
| C17-H44 | 1.101 |
| N18-H45 | 1.008 |

| angle | value (degrees) |
| --- | --- |
| C1-S2-C3 | 98.7 |
| S2-C3-C4 | 107.8 |
| S2-C3-N18 | 115.7 |
| C4-C3-N18 | 109.6 |
| C3-C4-C5 | 111.0 |
| C4-C5-C6 | 110.8 |
| C5-C6-S7 | 107.3 |
| C5-C6-C17 | 111.1 |
| S7-C6-C17 | 113.0 |
| C6-S7-C8 | 98.6 |
| S7-C8-C9 | 112.0 |
| C8-C9-C10 | 110.9 |
| C8-C9-C16 | 110.5 |
| C10-C9-C16 | 113.8 |

### CC(=S)S(C)(=O)=O

| bond | length (Å) |
| --- | --- |
| C1-C2 | 1.494 |
| C2=S3 | 1.610 |
| C2-S4 | 1.800 |
| S4-C5 | 1.761 |
| S4=O6 | 1.434 |
| S4=O7 | 1.434 |
| C1-H8 | 1.085 |
| C1-H9 | 1.091 |
| C1-H10 | 1.091 |
| C5-H11 | 1.084 |
| C5-H12 | 1.085 |
| C5-H13 | 1.088 |

| angle | value (degrees) |
| --- | --- |
| C1-C2-S3 | 127.0 |
| C1-C2-S4 | 110.8 |
| S3-C2-S4 | 122.2 |
| C2-S4-C5 | 106.5 |
| C2-S4-O6 | 106.2 |
| C2-S4-O7 | 106.1 |
| C5-S4-O6 | 108.6 |
| C5-S4-O7 | 108.6 |
| O6-S4-O7 | 120.0 |

### CCc1c[nH]c2cc([N+](=O)[O-])ccc12

| bond | length (Å) |
| --- | --- |
| C1-C2 | 1.522 |
| C2-C3 | 1.495 |
| C3:C4 | 1.369 |
| C4:N5 | 1.378 |
| N5:C6 | 1.370 |
| C6:C7 | 1.389 |
| C7:C8 | 1.382 |
| C8-N9 | 1.465 |
| N9=O10 | 1.224 |
| N9-O11 | 1.223 |
| C8:C12 | 1.402 |
| C12:C13 | 1.381 |
| C13:C14 | 1.402 |
| C14:C3 | 1.434 |
| C14:C6 | 1.414 |
| C1-H15 | 1.090 |
| C1-H16 | 1.090 |
| C1-H17 | 1.088 |
| C2-H18 | 1.093 |
| C2-H19 | 1.093 |
| C4-H20 | 1.076 |
| N5-H21 | 1.002 |
| C7-H22 | 1.079 |
| C12-H23 | 1.078 |
| C13-H24 | 1.081 |

| angle | value (degrees) |
| --- | --- |
| C1-C2-C3 | 113.5 |
| C2-C3-C4 | 127.8 |
| C2-C3-C14 | 126.2 |
| C4-C3-C14 | 106.0 |
| C3-C4-N5 | 110.2 |
| C4-N5-C6 | 108.9 |
| N5-C6-C7 | 130.1 |
| N5-C6-C14 | 107.4 |
| C7-C6-C14 | 122.6 |
| C6-C7-C8 | 115.9 |
| C7-C8-N9 | 117.8 |
| C7-C8-C12 | 123.7 |
| N9-C8-C12 | 118.5 |
| C8-N9-O10 | 117.8 |

### FC(F)(F)OC[C@@H]1c2nn[nH]c2C[C@@H]1S

| bond | length (Å) |
| --- | --- |
| F1-C2 | 1.322 |
| C2-F3 | 1.334 |
| C2-F4 | 1.341 |
| C2-O5 | 1.337 |
| O5-C6 | 1.443 |
| C6-C7 | 1.514 |
| C7-C8 | 1.494 |
| C8:N9 | 1.356 |
| N9:N10 | 1.305 |
| N10:N11 | 1.358 |
| N11:C12 | 1.344 |
| C12-C13 | 1.490 |
| C13-C14 | 1.558 |
| C14-S15 | 1.804 |
| C14-C7 | 1.569 |
| C12:C8 | 1.360 |
| C6-H16 | 1.089 |
| C6-H17 | 1.089 |
| C7-H18 | 1.091 |
| N11-H19 | 1.004 |
| C13-H20 | 1.090 |
| C13-H21 | 1.088 |
| C14-H22 | 1.091 |
| S15-H23 | 1.338 |

| angle | value (degrees) |
| --- | --- |
| F1-C2-F3 | 108.6 |
| F1-C2-F4 | 108.0 |
| F1-C2-O5 | 108.3 |
| F3-C2-F4 | 106.7 |
| F3-C2-O5 | 112.8 |
| F4-C2-O5 | 112.3 |
| C2-O5-C6 | 115.1 |
| O5-C6-C7 | 107.3 |
| C6-C7-C8 | 112.5 |
| C6-C7-C14 | 115.1 |
| C8-C7-C14 | 99.3 |
| C7-C8-N9 | 137.4 |
| C7-C8-C12 | 112.4 |
| N9-C8-C12 | 110.0 |

### COC[SiH2]C[Si](C)(C)C

| bond | length (Å) |
| --- | --- |
| C1-O2 | 1.410 |
| O2-C3 | 1.419 |
| C3-Si4 | 1.885 |
| Si4-C5 | 1.860 |
| C5-Si6 | 1.880 |
| Si6-C7 | 1.868 |
| Si6-C8 | 1.871 |
| Si6-C9 | 1.866 |
| C1-H10 | 1.095 |
| C1-H11 | 1.094 |
| C1-H12 | 1.087 |
| C3-H13 | 1.100 |
| C3-H14 | 1.098 |
| Si4-H15 | 1.482 |
| Si4-H16 | 1.478 |
| C5-H17 | 1.095 |
| C5-H18 | 1.096 |
| C7-H19 | 1.091 |
| C7-H20 | 1.090 |
| C7-H21 | 1.091 |
| C8-H22 | 1.091 |
| C8-H23 | 1.091 |
| C8-H24 | 1.091 |
| C9-H25 | 1.091 |
| C9-H26 | 1.091 |
| C9-H27 | 1.090 |

| angle | value (degrees) |
| --- | --- |
| C1-O2-C3 | 111.8 |
| O2-C3-Si4 | 109.7 |
| C3-Si4-C5 | 113.2 |
| Si4-C5-Si6 | 119.3 |
| C5-Si6-C7 | 109.5 |
| C5-Si6-C8 | 108.1 |
| C5-Si6-C9 | 110.5 |
| C7-Si6-C8 | 108.9 |
| C7-Si6-C9 | 110.5 |
| C8-Si6-C9 | 109.3 |

### C#C[C@@H]1C[C@@]23OCCCC[C@@]2(OCC)O[C@@H]3N[C@H]1OCC

| bond | length (Å) |
| --- | --- |
| C1#C2 | 1.206 |
| C2-C3 | 1.460 |
| C3-C4 | 1.587 |
| C4-C5 | 1.518 |
| C5-O6 | 1.406 |
| O6-C7 | 1.451 |
| C7-C8 | 1.545 |
| C8-C9 | 1.545 |
| C9-C10 | 1.542 |
| C10-C11 | 1.501 |
| C11-O12 | 1.396 |
| O12-C13 | 1.427 |
| C13-C14 | 1.510 |
| C11-O15 | 1.440 |
| O15-C16 | 1.434 |
| C16-N17 | 1.430 |
| N17-C18 | 1.492 |
| C18-O19 | 1.401 |
| O19-C20 | 1.420 |
| C20-C21 | 1.509 |
| C18-C3 | 1.594 |
| C11-C5 | 1.568 |
| C16-C5 | 1.523 |
| C1-H22 | 1.061 |
| C3-H23 | 1.090 |
| C4-H24 | 1.090 |
| C4-H25 | 1.084 |
| C7-H26 | 1.090 |
| C7-H27 | 1.090 |
| C8-H28 | 1.094 |
| C8-H29 | 1.088 |
| C9-H30 | 1.088 |
| C9-H31 | 1.091 |
| C10-H32 | 1.091 |
| C10-H33 | 1.090 |
| C13-H34 | 1.088 |
| C13-H35 | 1.092 |
| C14-H36 | 1.089 |
| C14-H37 | 1.088 |
| C14-H38 | 1.089 |
| C16-H39 | 1.090 |
| N17-H40 | 1.015 |
| C18-H41 | 1.092 |
| C20-H42 | 1.096 |
| C20-H43 | 1.091 |
| C21-H44 | 1.088 |
| C21-H45 | 1.088 |
| C21-H46 | 1.089 |

| angle | value (degrees) |
| --- | --- |
| C1-C2-C3 | 178.6 |
| C2-C3-C4 | 109.9 |
| C2-C3-C18 | 107.5 |
| C4-C3-C18 | 120.6 |
| C3-C4-C5 | 104.0 |
| C4-C5-O6 | 107.3 |
| C4-C5-C11 | 135.1 |
| C4-C5-C16 | 101.3 |
| O6-C5-C11 | 108.9 |
| O6-C5-C16 | 118.4 |
| C11-C5-C16 | 83.9 |
| C5-O6-C7 | 110.4 |
| O6-C7-C8 | 119.4 |
| C7-C8-C9 | 122.1 |